**Geometry (computed, isolated molecules, Å, at the energy minimum)**

23
C6H14FNSi
H 0.761 1.124 -2.371
H -2.372 0.530 0.127
C -0.789 -0.513 -0.016
N -2.070 -0.439 0.032
H 2.180 1.633 1.633
H -1.298 2.498 1.136
C 1.393 1.054 -1.485
H 2.069 -0.119 1.501
H 2.017 0.165 -1.586
H 2.054 1.922 -1.475
H -1.813 -3.037 0.664
H 0.490 -2.067 0.694
H 0.455 -1.911 -1.045
C -1.199 -2.994 -0.231
H -0.050 3.406 0.292
H -1.346 2.647 -0.625
F -0.528 -4.209 -0.352
H -1.848 -2.881 -1.096
H 0.904 0.766 2.486
C -0.685 2.520 0.234
C 1.482 0.798 1.562
Si 0.370 0.991 0.075
C -0.177 -1.886 -0.153
SMILES: C[Si](C)(C)C(=N)CCF

23
C6H14FNSi
C 1.985 -0.176 1.168
H 2.031 0.911 1.107
H -0.568 -3.026 -0.063
H -0.424 3.303 0.458
Si 0.539 -0.818 0.191
H -1.903 -0.423 0.349
C 0.283 -2.642 0.501
H 2.925 -0.588 0.797
F -1.700 3.131 -1.309
H -1.067 0.048 1.833
H 1.164 -3.212 0.202
H -1.571 1.170 -1.727
N -0.317 2.401 0.919
H 0.103 -2.840 1.558
C -1.025 0.095 0.744
H 0.949 0.542 -1.849
C 0.809 -0.519 -1.635
H -0.030 -0.880 -2.233
H 1.893 -0.444 2.221
C -1.856 1.823 -0.901
H -2.910 1.661 -0.670
H 1.703 -1.042 -1.976
C -1.014 1.526 0.314
SMILES: C[Si](C)(C)CC(=N)CF